## Conformers (computed, gas phase, atoms numbered as in the SMILES, hydrogens last, ±0.1 kcal/mol)

### O=CC[C@@H]1C[C@@H](NNB(O)O)N1

| conformer | shape | relative energy (kcal/mol) |
| --- | --- | --- |
| 1 | O1-C2-C3-C4 125°; C2-C3-C4-C5 172°; C5-C6-N7-N8 59°; C6-N7-N8-B9 -117°; N7-N8-B9-O10 174° | 0.00 |
| 2 | O1-C2-C3-C4 112°; C2-C3-C4-C5 -73°; C5-C6-N7-N8 -78°; C6-N7-N8-B9 116°; N7-N8-B9-O10 4° | 2.37 |
| 3 | O1-C2-C3-C4 -116°; C2-C3-C4-C5 -68°; C5-C6-N7-N8 -79°; C6-N7-N8-B9 116°; N7-N8-B9-O10 4° | 2.52 |
| 4 | O1-C2-C3-C4 -104°; C2-C3-C4-C5 47°; C5-C6-N7-N8 177°; C6-N7-N8-B9 -116°; N7-N8-B9-O10 -10° | 11.65 |

### O=CCCOC1CCCSCCC1

| conformer | shape | relative energy (kcal/mol) |
| --- | --- | --- |
| 1 | O1-C2-C3-C4 2°; C2-C3-C4-O5 178°; C3-C4-O5-C6 171°; C4-O5-C6-C7 65° | 0.00 |
| 2 | O1-C2-C3-C4 14°; C2-C3-C4-O5 71°; C3-C4-O5-C6 -149°; C4-O5-C6-C7 165° | 0.33 |
| 3 | O1-C2-C3-C4 0°; C2-C3-C4-O5 179°; C3-C4-O5-C6 -170°; C4-O5-C6-C7 162° | 0.49 |
| 4 | O1-C2-C3-C4 -114°; C2-C3-C4-O5 -62°; C3-C4-O5-C6 169°; C4-O5-C6-C7 67° | 0.63 |
| 5 | O1-C2-C3-C4 -119°; C2-C3-C4-O5 -63°; C3-C4-O5-C6 -179°; C4-O5-C6-C7 82° | 1.32 |

### O=CCN(C[N+](=O)[O-])[C@@H]1CC(Cl)(Cl)OCS1

| conformer | shape | relative energy (kcal/mol) |
| --- | --- | --- |
| 1 | O1-C2-C3-N4 -1°; C2-C3-N4-C5 -136°; C3-N4-C5-N6 -68°; N4-C5-N6-O7 -163°; C3-N4-C9-C10 -150°; N4 on C9 equatorial; Cl12 on C11 axial; Cl13 on C11 equatorial | 0.00 |
| 2 | O1-C2-C3-N4 2°; C2-C3-N4-C5 -61°; C3-N4-C5-N6 -73°; N4-C5-N6-O7 29°; C3-N4-C9-C10 -164°; N4 on C9 equatorial; Cl12 on C11 axial; Cl13 on C11 equatorial | 0.23 |
| 3 | O1-C2-C3-N4 -1°; C2-C3-N4-C5 61°; C3-N4-C5-N6 72°; N4-C5-N6-O7 -11°; C3-N4-C9-C10 -106°; N4 on C9 equatorial; Cl12 on C11 axial; Cl13 on C11 equatorial | 0.74 |
| 4 | O1-C2-C3-N4 154°; C2-C3-N4-C5 93°; C3-N4-C5-N6 -94°; N4-C5-N6-O7 -6°; C3-N4-C9-C10 46°; N4 on C9 equatorial; Cl12 on C11 equatorial; Cl13 on C11 axial | 1.59 |
| 5 | O1-C2-C3-N4 -138°; C2-C3-N4-C5 73°; C3-N4-C5-N6 72°; N4-C5-N6-O7 9°; C3-N4-C9-C10 -166°; N4 on C9 equatorial; Cl12 on C11 axial; Cl13 on C11 equatorial | 1.59 |

### O=CCN[C@@H]1CCCN[C@@]1(C(=O)Nc1cnnnc1)[N+](=O)[O-]

| conformer | shape | relative energy (kcal/mol) |
| --- | --- | --- |
| 1 | O1-C2-C3-N4 -116°; C2-C3-N4-C5 63°; C3-N4-C5-C6 -157°; N9-C10-C11-O12 -3°; C10-C11-N13-C14 174°; N4 on C5 axial; C11 on C10 equatorial; N20 on C10 axial; hydrogen bond N13-H···O22 2.20 Å | 0.00 |
| 2 | O1-C2-C3-N4 -2°; C2-C3-N4-C5 -98°; C3-N4-C5-C6 63°; N9-C10-C11-O12 50°; C10-C11-N13-C14 -179°; N4 on C5 axial; C11 on C10 equatorial; N20 on C10 axial; hydrogen bond N13-H···N4 1.85 Å | 0.84 |
| 3 | O1-C2-C3-N4 4°; C2-C3-N4-C5 72°; C3-N4-C5-C6 -124°; N9-C10-C11-O12 -157°; C10-C11-N13-C14 176°; N4 on C5 axial; C11 on C10 equatorial; N20 on C10 axial; hydrogen bond N13-H···N9 2.10 Å | 1.44 |
| 4 | O1-C2-C3-N4 4°; C2-C3-N4-C5 68°; C3-N4-C5-C6 -128°; N9-C10-C11-O12 4°; C10-C11-N13-C14 -176°; hydrogen bond N9-H···O12 2.09 Å; hydrogen bond N13-H···N4 1.94 Å | 2.27 |
| 5 | O1-C2-C3-N4 7°; C2-C3-N4-C5 -164°; C3-N4-C5-C6 -52°; N9-C10-C11-O12 6°; C10-C11-N13-C14 -179°; hydrogen bond N4-H···O21 2.23 Å; hydrogen bond N9-H···O12 2.13 Å; hydrogen bond N13-H···N4 1.90 Å | 3.59 |